Computed conformers (isolated molecules, atoms numbered as in the SMILES, hydrogens last, machine-learned potential, ±0.1 kcal/mol)

CNC(=O)N[SiH3]

conformer  shape                                 energy above the lowest (kcal/mol)
1          C1-N2-C3-O4 -9°; N2-C3-N5-Si6 178°    0.00
2          C1-N2-C3-O4 172°; N2-C3-N5-Si6 -179°  0.76
3          C1-N2-C3-O4 -8°; N2-C3-N5-Si6 20°     1.64
4          C1-N2-C3-O4 -132°; N2-C3-N5-Si6 42°   6.30

14
CNC(=O)N[SiH3] conformer 1, 0.00 kcal/mol
C 1.9952 0.4111 -1.4831
N 0.8812 -0.3839 -1.0067
C 0.1381 0.0779 0.0399
O 0.4571 1.0532 0.7044
N -1.0044 -0.6209 0.3535
Si -1.9242 -0.0581 1.7213
H 2.6177 0.6878 -0.6383
H 1.6693 1.3248 -1.9806
H 2.5802 -0.1881 -2.1751
H 0.4341 -1.0006 -1.6591
H -1.2035 -1.4755 -0.1363
H -3.0491 -1.0116 1.7943
H -1.1518 -0.1147 2.9701
H -2.4399 1.2986 1.4959

14
CNC(=O)N[SiH3] conformer 2, 0.76 kcal/mol
C 0.9308 -0.8235 1.8124
N 0.8268 -1.2788 0.4459
C 0.2382 -0.5824 -0.5648
O 0.2998 -0.9341 -1.7357
N -0.4618 0.5508 -0.2304
Si -1.2305 1.4029 -1.5428
H -0.0546 -0.7154 2.2669
H 1.4666 0.1242 1.8957
H 1.4721 -1.5697 2.3856
H 1.4099 -2.0314 0.1308
H -0.5196 0.8347 0.7311
H -0.2478 1.8987 -2.5153
H -1.8818 2.5460 -0.8721
H -2.2483 0.5783 -2.2072

14
CNC(=O)N[SiH3] conformer 3, 1.64 kcal/mol
C -1.3084 -1.6669 -0.9009
N -0.5315 -0.6760 -0.1802
C 0.1122 0.2912 -0.9104
O 0.1691 0.2739 -2.1236
N 0.7221 1.2749 -0.1427
Si 1.1780 1.1854 1.5240
H -2.1586 -1.2261 -1.4215
H -1.6614 -2.4118 -0.1932
H -0.6740 -2.1490 -1.6375
H -0.8803 -0.4013 0.7222
H 1.1486 1.9658 -0.7394
H -0.0156 0.8943 2.3434
H 2.1791 0.1376 1.7906
H 1.7208 2.5079 1.8691

14
CNC(=O)N[SiH3] conformer 4, 6.30 kcal/mol
C -0.2237 1.0195 1.4436
N -1.1598 0.2731 0.6083
C -1.0437 0.2740 -0.7722
O -1.9900 0.4807 -1.5050
N 0.2220 -0.0355 -1.2528
Si 1.2722 -1.2806 -0.6390
H -0.4123 0.7711 2.4847
H 0.7989 0.7431 1.2137
H -0.3261 2.0985 1.3118
H -2.1236 0.4581 0.8409
H 0.2287 0.0868 -2.2547
H 2.1144 -0.7995 0.4697
H 2.1344 -1.6400 -1.7767
H 0.5086 -2.4494 -0.1721

COc1nnc(CNc2ncnc(S(=O)(=O)Nc3ccc[nH]3)n2)s1

conformer  shape                                                                                         energy above the lowest (kcal/mol)
1          C1-O2-C3-N4 1°; N5-C6-C7-N8 103°; C6-C7-N8-C9 76°; C7-N8-C9-N10 -170°; N12-C13-S14-O15 167°   0.00
2          C1-O2-C3-N4 -1°; N5-C6-C7-N8 93°; C6-C7-N8-C9 75°; C7-N8-C9-N10 23°; N12-C13-S14-O15 122°     0.77
3          C1-O2-C3-N4 1°; N5-C6-C7-N8 -154°; C6-C7-N8-C9 73°; C7-N8-C9-N10 -1°; N12-C13-S14-O15 27°     3.20
4          C1-O2-C3-N4 -1°; N5-C6-C7-N8 -1°; C6-C7-N8-C9 178°; C7-N8-C9-N10 -180°; N12-C13-S14-O15 -78°  4.89
5          C1-O2-C3-N4 -179°; N5-C6-C7-N8 106°; C6-C7-N8-C9 81°; C7-N8-C9-N10 8°; N12-C13-S14-O15 27°    4.91

C#C[C@@H]1CC[C@@H]2N[C@]12CC#N

conformer  shape              energy above the lowest (kcal/mol)
1          N7-C8-C9-C10 153°  0.00
2          N7-C8-C9-C10 157°  1.50
3          N7-C8-C9-C10 -79°  2.58
4          N7-C8-C9-C10 156°  3.75
5          N7-C8-C9-C10 -86°  5.39